# Enthalpies of isomers, calculated (gas phase, 298.15 K)

## C12H13NO5 (±0.8 kcal/mol)

isomer,relative enthalpy (kcal/mol)
O=C(Cc1ccc([N+](=O)[O-])cc1)C[C@H](O)[C@H]1CO1,24.1
COC/C=C/C(=O)OCc1ccc([N+](=O)[O-])cc1,15.4
O=C(C[C@H]1CO1)C[C@H](O)c1ccc([N+](=O)[O-])cc1,23.3
O=C(CCCO)C(=O)Cc1ccc([N+](=O)[O-])cc1,2.3
O=C(/C=C/CCO)OCc1ccc([N+](=O)[O-])cc1,4.7
O=C(/C=C/c1ccc([N+](=O)[O-])cc1)OCCCO,0.0

## C15H17FO2S (±0.3 kcal/mol)

isomer,relative enthalpy (kcal/mol)
Cc1cc(F)cc(OC(=O)[C@H]2CCC[C@@H]3CS[C@@H]32)c1,0.3
Cc1cc(F)cc(OC(=O)[C@H]2CCC[C@@H]3CS[C@H]32)c1,4.4
Cc1cc(F)cc(OC(=O)[C@H]2CCC[C@H]3CS[C@H]32)c1,0.0
Cc1cc(F)cc(OC(=O)[C@H]2CCC[C@H]3CS[C@@H]32)c1,4.4

## C7H12N2O (±0.2 kcal/mol)

isomer,relative enthalpy (kcal/mol)
CO[C@H]1CCC[C@@H](C#N)N1,1.9
CO[C@H]1CCC[C@H](C#N)N1,0.0

## C11H13NO3S (±0.3 kcal/mol)

isomer,relative enthalpy (kcal/mol)
C[S@](=O)[C@@H]1C(=O)OC[C@@H]1c1ccc(N)cc1,1.0
C[S@](=O)[C@H]1C(=O)OC[C@H]1c1ccc(N)cc1,0.6
C[S@](=O)[C@@H]1C(=O)OC[C@H]1c1ccc(N)cc1,0.0
C[S@](=O)[C@H]1C(=O)OC[C@@H]1c1ccc(N)cc1,0.0